Calculated conformers (gas phase, atoms numbered as in the SMILES, hydrogens last, machine-learned potential, ±0.1 kcal/mol):

CCc1cccc(/C=C\CC(=O)OC)c1:

conformer: shape, relative energy (kcal/mol)
- 1: C1-C2-C3-C4 -116°; C6-C7-C8-C9 139°; C8-C9-C10-C11 107°; C9-C10-C11-O12 -100°; C10-C11-O13-C14 -177°, 0.00
- 2: C1-C2-C3-C4 -94°; C6-C7-C8-C9 -143°; C8-C9-C10-C11 -104°; C9-C10-C11-O12 105°; C10-C11-O13-C14 177°, 0.20
- 3: C1-C2-C3-C4 -82°; C6-C7-C8-C9 -142°; C8-C9-C10-C11 144°; C9-C10-C11-O12 10°; C10-C11-O13-C14 -179°, 1.08
- 4: C1-C2-C3-C4 -82°; C6-C7-C8-C9 -135°; C8-C9-C10-C11 -104°; C9-C10-C11-O12 14°; C10-C11-O13-C14 -178°, 1.11
- 5: C1-C2-C3-C4 -171°; C6-C7-C8-C9 -140°; C8-C9-C10-C11 -115°; C9-C10-C11-O12 -77°; C10-C11-O13-C14 -177°, 1.21

CCc1cccc(/C=C/CC(C)(C)C)c1:

- 1: C1-C2-C3-C4 -81°; C6-C7-C8-C9 -173°; C8-C9-C10-C11 114°; C9-C10-C11-C12 180°, 0.00
- 2: C1-C2-C3-C4 -89°; C6-C7-C8-C9 14°; C8-C9-C10-C11 -112°; C9-C10-C11-C12 -57°, 0.01
- 3: C1-C2-C3-C4 96°; C6-C7-C8-C9 -11°; C8-C9-C10-C11 -114°; C9-C10-C11-C12 -60°, 0.02
- 4: C1-C2-C3-C4 -93°; C6-C7-C8-C9 20°; C8-C9-C10-C11 115°; C9-C10-C11-C12 60°, 0.08
- 5: C1-C2-C3-C4 -176°; C6-C7-C8-C9 17°; C8-C9-C10-C11 -109°; C9-C10-C11-C12 -178°, 0.89